Reaction energies, computed (gas phase, 298.15 K, from a machine-learned potential, ±0.6 kcal/mol):

reaction: type | reaction enthalpy (kcal/mol) | ΔG (kcal/mol) | log10 K
COC(=O)C=CC1CO1 + water (O) = COC(=O)C=CC(O)CO: opening of the epoxide with water | -22.3 | -10.7 | 7.9
COC(=O)C=CC1CO1 + methane (C) = C=CC(=O)OC + methyloxirane (CC1CO1): exchange of groups with methane | 5.1 | 3.2 | -2.3
COC(=O)C=CP(C)C + 1,3-butadiene (C=CC=C) = COC(=O)C1CC=CCC1P(C)C: Diels-Alder reaction with 1,3-butadiene | -37.0 | -21.6 | 15.8
COC(=O)C=CP(C)C + hydrogen bromide (Br) = COC(=O)C(Br)CP(C)C: addition of hydrogen bromide to the C=C bond | -12.9 | -2.0 | 1.5
COC(=O)C=C[SiH3] + hydrogen bromide (Br) = COC(=O)CC([SiH3])Br: addition of hydrogen bromide to the C=C bond | -13.9 | -3.9 | 2.8
COC(=O)C=C[SiH3] + water (O) = COC(=O)CC(O)[SiH3]: addition of water to the C=C bond | -5.9 | 4.8 | -3.5
O=C(C=CF)OCCl + hydrogen chloride (Cl) = O=C(OCCl)C(Cl)CF: addition of hydrogen chloride to the C=C bond | -7.9 | 2.8 | -2.0
O=C(C=CF)OCCl + methane (C) = C=CF + CC(=O)OCCl: exchange of groups with methane | 4.9 | 2.1 | -1.5
C#CCC=CC=C=O + hydrogen chloride (Cl) = C#CCCC(Cl)C=C=O: addition of hydrogen chloride to the C=C bond | -12.0 | -1.0 | 0.8
C#CCC=CC=C=O + 1,3-butadiene (C=CC=C) = C#CCC1CC=CCC1C=C=O: Diels-Alder reaction with 1,3-butadiene | -37.7 | -22.5 | 16.5
C=C(C)C=CC=C=O + ethylene (C=C) = C=C(C)C1C=CC(=O)CC1: Diels-Alder reaction with ethylene | -42.4 | -28.3 | 20.8
C=C(C)C=CC=C=O + methane (C) = isoprene (C=CC(=C)C) + CC=C=O: exchange of groups with methane | 9.2 | 7.1 | -5.2
C=CCC=CC=C=O + hydrogen bromide (Br) = CC(Br)CC=CC=C=O: addition of hydrogen bromide to the C=C bond | -19.9 | -8.8 | 6.4
C=CCC=CC=C=O + hydrogen ([H][H]) = C=CCCCC=C=O: hydrogenation of the C=C bond | -25.7 | -16.7 | 12.2
CC(=O)C=CC=C=O + hydrogen ([H][H]) = CC(=O)CCC=C=O: hydrogenation of the C=C bond | -22.4 | -14.1 | 10.4
CC(=O)C=CC=C=O + water (O) = CC(=O)C(O)CC=C=O: addition of water to the C=C bond | -4.9 | 6.7 | -4.9
CC(=O)CC=CC=C=O + chlorine (ClCl) = CC(=O)C(Cl)C=CC=C=O + hydrogen chloride (Cl): chlorination of a saturated carbon | -27.4 | -27.2 | 20.0
CC(=O)CC=CC=C=O + methanol (CO) = COC(C)(O)CC=CC=C=O: addition of methanol to the carbonyl group | -10.3 | 3.2 | -2.4
CC(=O)OC=CC=C=O + water (O) = CC(=O)OC(O)CC=C=O: addition of water to the C=C bond | -14.8 | -2.8 | 2.1
CC(=O)OC=CC=C=O + hydrogen chloride (Cl) = CC(=O)OCC(Cl)C=C=O: addition of hydrogen chloride to the C=C bond | -9.6 | 1.3 | -1.0
CC=CC=C=O + hydrogen bromide (Br) = CCC(Br)C=C=O: addition of hydrogen bromide to the C=C bond | -13.3 | -2.6 | 1.9
CC=CC=C=O + hydrogen chloride (Cl) = CCC(Cl)C=C=O: addition of hydrogen chloride to the C=C bond | -11.1 | -0.4 | 0.3
CN(C)C=CC=C=O + water (O) = CN(C)CC(O)C=C=O: addition of water to the C=C bond | -5.8 | 5.8 | -4.3
CN(C)C=CC=C=O + hydrogen bromide (Br) = CN(C)C(Br)CC=C=O: addition of hydrogen bromide to the C=C bond | -17.1 | -6.4 | 4.7